# Electron affinities of radicals (calculated, isolated molecules, 298.15 K, from a machine-learned potential, ±2 kJ/mol)

radical: anion | electron affinity (kJ/mol)
CC(C)CC(C)OC(=O)[CH]CF: CC(C)CC(C)OC(=O)[CH-]CF | 217